**Computed conformers (isolated molecules, atoms numbered as in the SMILES, hydrogens last, from a machine-learned potential, ±0.1 kcal/mol)**

CC(=O)COC(=S)CC(C)=O

| conformer | shape | energy above the lowest (kcal/mol) |
| --- | --- | --- |
| 1 | C1-C2-C4-O5 -166°; C2-C4-O5-C6 74°; C4-O5-C6-S7 1°; O5-C6-C8-C9 69°; C6-C8-C9-C10 48° | 0.00 |
| 2 | C1-C2-C4-O5 162°; C2-C4-O5-C6 -72°; C4-O5-C6-S7 0°; O5-C6-C8-C9 -87°; C6-C8-C9-C10 49° | 0.63 |
| 3 | C1-C2-C4-O5 19°; C2-C4-O5-C6 78°; C4-O5-C6-S7 -4°; O5-C6-C8-C9 85°; C6-C8-C9-C10 174° | 0.83 |
| 4 | C1-C2-C4-O5 -165°; C2-C4-O5-C6 75°; C4-O5-C6-S7 0°; O5-C6-C8-C9 -75°; C6-C8-C9-C10 176° | 1.22 |
| 5 | C1-C2-C4-O5 -25°; C2-C4-O5-C6 156°; C4-O5-C6-S7 6°; O5-C6-C8-C9 74°; C6-C8-C9-C10 177° | 1.62 |

CC(=O)COC(=S)C[N+](=O)[O-]

| conformer | shape | energy above the lowest (kcal/mol) |
| --- | --- | --- |
| 1 | C1-C2-C4-O5 -171°; C2-C4-O5-C6 75°; C4-O5-C6-S7 2°; O5-C6-C8-N9 -47°; C6-C8-N9-O10 131° | 0.00 |
| 2 | C1-C2-C4-O5 -170°; C2-C4-O5-C6 74°; C4-O5-C6-S7 3°; O5-C6-C8-N9 -43°; C6-C8-N9-O10 124° | 0.02 |
| 3 | C1-C2-C4-O5 15°; C2-C4-O5-C6 80°; C4-O5-C6-S7 0°; O5-C6-C8-N9 51°; C6-C8-N9-O10 -130° | 0.10 |
| 4 | C1-C2-C4-O5 13°; C2-C4-O5-C6 -169°; C4-O5-C6-S7 -4°; O5-C6-C8-N9 -32°; C6-C8-N9-O10 -68° | 0.55 |
| 5 | C1-C2-C4-O5 15°; C2-C4-O5-C6 81°; C4-O5-C6-S7 -5°; O5-C6-C8-N9 -43°; C6-C8-N9-O10 124° | 1.04 |

CC(=O)COC(=S)Cc1ccc(C(F)(F)F)cc1

| conformer | shape | energy above the lowest (kcal/mol) |
| --- | --- | --- |
| 1 | C1-C2-C4-O5 13°; C2-C4-O5-C6 80°; C4-O5-C6-S7 1°; O5-C6-C8-C9 75°; C6-C8-C9-C10 80° | 0.00 |
| 2 | C1-C2-C4-O5 10°; C2-C4-O5-C6 81°; C4-O5-C6-S7 2°; O5-C6-C8-C9 75°; C6-C8-C9-C10 -95° | 0.02 |
| 3 | C1-C2-C4-O5 -167°; C2-C4-O5-C6 74°; C4-O5-C6-S7 2°; O5-C6-C8-C9 -78°; C6-C8-C9-C10 89° | 0.59 |
| 4 | C1-C2-C4-O5 -167°; C2-C4-O5-C6 72°; C4-O5-C6-S7 3°; O5-C6-C8-C9 57°; C6-C8-C9-C10 46° | 0.93 |
| 5 | C1-C2-C4-O5 178°; C2-C4-O5-C6 176°; C4-O5-C6-S7 2°; O5-C6-C8-C9 76°; C6-C8-C9-C10 99° | 1.84 |

CC(=O)NCC(=S)OCC(N)=O

| conformer | shape | energy above the lowest (kcal/mol) |
| --- | --- | --- |
| 1 | C1-C2-N4-C5 177°; C2-N4-C5-C6 -65°; N4-C5-C6-S7 168°; C5-C6-O8-C9 177°; C6-O8-C9-C10 -82°; hydrogen bond N11-H···O3 1.97 Å | 0.00 |
| 2 | C1-C2-N4-C5 178°; C2-N4-C5-C6 -84°; N4-C5-C6-S7 -146°; C5-C6-O8-C9 171°; C6-O8-C9-C10 -158°; hydrogen bond N11-H···O3 2.07 Å | 0.60 |
| 3 | C1-C2-N4-C5 173°; C2-N4-C5-C6 -76°; N4-C5-C6-S7 176°; C5-C6-O8-C9 -177°; C6-O8-C9-C10 73° | 5.22 |

CC(=O)NCC(=S)OCCCl

| conformer | shape | energy above the lowest (kcal/mol) |
| --- | --- | --- |
| 1 | C1-C2-N4-C5 -166°; C2-N4-C5-C6 83°; N4-C5-C6-S7 8°; C5-C6-O8-C9 -178°; C6-O8-C9-C10 178° | 0.00 |
| 2 | C1-C2-N4-C5 -179°; C2-N4-C5-C6 173°; N4-C5-C6-S7 1°; C5-C6-O8-C9 -179°; C6-O8-C9-C10 178° | 0.05 |
| 3 | C1-C2-N4-C5 166°; C2-N4-C5-C6 -80°; N4-C5-C6-S7 -163°; C5-C6-O8-C9 177°; C6-O8-C9-C10 -175° | 0.65 |

CC(=O)NCC(=S)OCCN

| conformer | shape | energy above the lowest (kcal/mol) |
| --- | --- | --- |
| 1 | C1-C2-N4-C5 -171°; C2-N4-C5-C6 63°; N4-C5-C6-S7 47°; C5-C6-O8-C9 173°; C6-O8-C9-C10 -79° | 0.00 |
| 2 | C1-C2-N4-C5 -165°; C2-N4-C5-C6 102°; N4-C5-C6-S7 8°; C5-C6-O8-C9 -180°; C6-O8-C9-C10 179° | 1.32 |
| 3 | C1-C2-N4-C5 -176°; C2-N4-C5-C6 -175°; N4-C5-C6-S7 155°; C5-C6-O8-C9 -178°; C6-O8-C9-C10 -180° | 3.10 |
| 4 | C1-C2-N4-C5 173°; C2-N4-C5-C6 -71°; N4-C5-C6-S7 165°; C5-C6-O8-C9 179°; C6-O8-C9-C10 87° | 3.17 |
| 5 | C1-C2-N4-C5 31°; C2-N4-C5-C6 81°; N4-C5-C6-S7 110°; C5-C6-O8-C9 170°; C6-O8-C9-C10 -88° | 3.36 |